Calculated enthalpies of isomers (isolated molecules, 298.15 K, from a machine-learned potential, ±1.3 kJ/mol)

C17H25NO2S

| isomer | ΔH relative to the lowest isomer listed (kJ/mol) |
| --- | --- |
| O=S(=O)(c1ccccc1)[C@]12CCCCCC[C@H]1CNCC2 | 7.0 |
| O=S(=O)(c1ccccc1)[C@]12CCCCCC[C@@H]1CNCC2 | 0.0 |

C15H23N3O3S

| isomer | ΔH relative to the lowest isomer listed (kJ/mol) |
| --- | --- |
| Cc1cc2c(o1)CNC[C@H](OC[C@H]1N[C@H](C(N)=O)CS1)CC2 | 13.2 |
| Cc1cc2c(o1)CNC[C@H](OC[C@H]1N[C@@H](C(N)=O)CS1)CC2 | 11.8 |
| Cc1cc2c(o1)CNC[C@H](OC[C@@H]1N[C@@H](C(N)=O)CS1)CC2 | 1.8 |
| Cc1cc2c(o1)CNC[C@H](OC[C@@H]1N[C@H](C(N)=O)CS1)CC2 | 0.0 |

C10H14

| isomer | ΔH relative to the lowest isomer listed (kJ/mol) |
| --- | --- |
| C[C@@H]1C=C[C@H](C2CC2)C=C1 | 0.1 |
| C[C@@H]1C=C[C@@H](C2CC2)C=C1 | 0.0 |